Conformers of NC[C@@H](Br)Cc1ccc(Cl)cc1 (computed, isolated molecules, atoms numbered as in the SMILES, hydrogens last, from a machine-learned potential, ±0.1 kcal/mol):

conformer  shape                                                                     energy above the lowest (kcal/mol)
1          H13-N1-C2-C3 -175°; N1-C2-C3-Br4 -67°; C2-C3-C5-C6 63°; C3-C5-C6-C7 -96°  0.00
2          H13-N1-C2-C3 62°; N1-C2-C3-Br4 61°; C2-C3-C5-C6 66°; C3-C5-C6-C7 -105°    1.03
3          H13-N1-C2-C3 59°; N1-C2-C3-Br4 60°; C2-C3-C5-C6 173°; C3-C5-C6-C7 101°    1.15
4          H13-N1-C2-C3 55°; N1-C2-C3-Br4 -63°; C2-C3-C5-C6 64°; C3-C5-C6-C7 76°     1.21
5          H13-N1-C2-C3 -67°; N1-C2-C3-Br4 65°; C2-C3-C5-C6 174°; C3-C5-C6-C7 -74°   1.22